Calculated acidities (gas phase, 298.15 K, ±0.5 kcal/mol):

C=Cc1cccc(S(C)(=O)=O)c1

ion formed: atom; deprotonation enthalpy (kcal/mol)
C=Cc1cccc(S([CH2-])(=O)=O)c1: C; 362.3

C=Cc1cccc(S(C)=O)c1

C=Cc1cccc(S([CH2-])=O)c1: C; 368.8